Computed electron affinities of radicals (isolated molecules, 298.15 K, ±0.6 kcal/mol)

radical: anion, electron affinity (kcal/mol)
- COc1ccc([C]2CCCC2=O)cc1: COc1ccc([C-]2CCCC2=O)cc1, 42.5
- COc1ccc(C2CC[CH]C2=O)cc1: COc1ccc(C2CC[CH-]C2=O)cc1, 43.3
- COc1ccc([C]2CCC([SiH3])C2=O)cc1: COc1ccc([C-]2CCC([SiH3])C2=O)cc1, 46.5
- COc1ccc(C2CC[C]([SiH3])C2=O)cc1: COc1ccc(C2CC[C-]([SiH3])C2=O)cc1, 53.8